Conformers (computed, isolated molecules, atoms numbered as in the SMILES, hydrogens last, machine-learned potential, ±0.4 kJ/mol):

**O=C(O)CC/C=C\Br**

conformer  shape                                                                  relative energy (kJ/mol)
1          O1-C2-O3-H9 0°; O1-C2-C4-C5 8°; C2-C4-C5-C6 65°; C4-C5-C6-C7 93°       0.00
2          O1-C2-O3-H9 0°; O1-C2-C4-C5 5°; C2-C4-C5-C6 -177°; C4-C5-C6-C7 -107°   3.41
3          O1-C2-O3-H9 -2°; O1-C2-C4-C5 116°; C2-C4-C5-C6 -59°; C4-C5-C6-C7 122°  6.02
4          O1-C2-O3-H9 -1°; O1-C2-C4-C5 -139°; C2-C4-C5-C6 60°; C4-C5-C6-C7 102°  6.51
5          O1-C2-O3-H9 -1°; O1-C2-C4-C5 105°; C2-C4-C5-C6 178°; C4-C5-C6-C7 109°  7.69

**CC(C)(C)[C@@]1(C)C[C@@H]2CCCC[C@@H]2CN1**

conformer  shape                                                                                                                                relative energy (kJ/mol)
1          C1-C2-C5-C6 173°; C2 on C5 equatorial; C6 on C5 axial; C9 on C8 axial; C12 on C13 equatorial; C7 on C8 equatorial; C14 on C13 axial  0.00
2          C1-C2-C5-C6 -171°                                                                                                                    4.62
3          C1-C2-C5-C6 169°                                                                                                                     13.68
4          C1-C2-C5-C6 176°                                                                                                                     16.79
5          C1-C2-C5-C6 70°                                                                                                                      21.28

**CC(C)(C)[C@@]1(C)C[C@H]2CCCC[C@H]2CN1**

conformer  shape                                                                                                                               relative energy (kJ/mol)
1          C1-C2-C5-C6 48°; C2 on C5 equatorial; C6 on C5 axial; C9 on C8 equatorial; C12 on C13 axial; C7 on C8 axial; C14 on C13 equatorial  0.00
2          C1-C2-C5-C6 49°                                                                                                                     15.00
3          C1-C2-C5-C6 167°                                                                                                                    23.94
4          C1-C2-C5-C6 49°                                                                                                                     28.12
5          C1-C2-C5-C6 -70°                                                                                                                    28.39

**CS/C=C/C=C/[SiH3]**

conformer  shape                                relative energy (kJ/mol)
1          C1-S2-C3-C4 -167°; C3-C4-C5-C6 180°  0.00
2          C1-S2-C3-C4 -179°; C3-C4-C5-C6 180°  0.14
3          C1-S2-C3-C4 -150°; C3-C4-C5-C6 29°   11.51

**CS/C=C/C=C\[SiH3]**

conformer  shape                                relative energy (kJ/mol)
1          C1-S2-C3-C4 -162°; C3-C4-C5-C6 178°  0.00
2          C1-S2-C3-C4 -179°; C3-C4-C5-C6 179°  0.42
3          C1-S2-C3-C4 153°; C3-C4-C5-C6 -36°   9.91
4          C1-S2-C3-C4 174°; C3-C4-C5-C6 35°    11.43

**O=C(O)/C=C/NC[C@@H]1C[C@@H](/C=N\O)CCN1C(=O)c1ccccn1**

conformer  shape                                                                                                                      relative energy (kJ/mol)
1          O1-C2-O3-H25 0°; O1-C2-C4-C5 -1°; C4-C5-N6-C7 1°; C5-N6-C7-C8 -175°; N6-C7-C8-C9 -172°; hydrogen bond N6-H···O18 2.15 Å    0.00
2          O1-C2-O3-H25 0°; O1-C2-C4-C5 1°; C4-C5-N6-C7 169°; C5-N6-C7-C8 -78°; N6-C7-C8-C9 -69°                                      10.54
3          O1-C2-O3-H25 0°; O1-C2-C4-C5 180°; C4-C5-N6-C7 -1°; C5-N6-C7-C8 -170°; N6-C7-C8-C9 -173°; hydrogen bond N6-H···O18 2.16 Å  10.90
4          O1-C2-O3-H25 0°; O1-C2-C4-C5 0°; C4-C5-N6-C7 -167°; C5-N6-C7-C8 93°; N6-C7-C8-C9 -73°                                      10.90
5          O1-C2-O3-H25 0°; O1-C2-C4-C5 0°; C4-C5-N6-C7 161°; C5-N6-C7-C8 -75°; N6-C7-C8-C9 -47°                                      11.58